## Reaction enthalpies from bond strengths (calculated, gas phase, 298.15 K, bond dissociation enthalpies in kcal/mol, machine-learned potential, ±0.5 kcal/mol)

CC=CCOC(C)=O + [H][H] → CC=CCOC=O + C
Broken: C-C in CC=CCOC(C)=O 93.6, H-H in [H][H] 104.1
Formed: C-H in CC=CCOC=O 98.4, C-H in C 104.7
ΔH = 197.7 - 203.1 = -5.4 kcal/mol